Electron affinities of radicals (computed, isolated molecules, 298.15 K, machine-learned potential, ±0.5 kcal/mol)

| radical | anion | electron affinity (kcal/mol) |
| --- | --- | --- |
| CCC1[CH]C(=O)NCC1 | CCC1[CH-]C(=O)NCC1 | 33.4 |
| CCC1CC[N]C(=O)C1 | CCC1CC[N-]C(=O)C1 | 55.7 |
| [C]#CCC1=CCC1 | [C-]#CCC1=CCC1 | 68.3 |